Conformers (calculated, isolated molecules, atoms numbered as in the SMILES, hydrogens last, ±0.1 kcal/mol):

**CN[C@]1(NO)[C@@H](C(C)=O)CC[C@@](O)(Br)[C@@H]1NC(C)=O**

{"conformer": "1", "shape": "C1-N2-C3-N4 71°; N2-C3-N4-O5 157°; C3-N4-O5-H25 131°; C3-C6-C7-C8 -97°; C11-C12-O13-H34 -174°; N2 on C3 axial; N4 on C3 equatorial; C7 on C6 axial; O13 on C12 axial; Br14 on C12 equatorial; N16 on C15 equatorial; hydrogen bond N2-H···O13 2.04 Å; hydrogen bond O13-H···O19 1.62 Å", "delta_e_kcal_per_mol": 0.00}
{"conformer": "2", "shape": "C1-N2-C3-N4 -36°; N2-C3-N4-O5 -79°; C3-N4-O5-H25 135°; C3-C6-C7-C8 -143°; C11-C12-O13-H34 -85°; N2 on C3 axial; N4 on C3 equatorial; C7 on C6 axial; O13 on C12 axial; Br14 on C12 equatorial; N16 on C15 equatorial; hydrogen bond O13-H···N2 1.81 Å", "delta_e_kcal_per_mol": 1.35}
{"conformer": "3", "shape": "C1-N2-C3-N4 -69°; N2-C3-N4-O5 -179°; C3-N4-O5-H25 -76°; C3-C6-C7-C8 -106°; C11-C12-O13-H34 53°; N2 on C3 axial; N4 on C3 equatorial; C7 on C6 axial; O13 on C12 axial; Br14 on C12 equatorial; N16 on C15 equatorial; hydrogen bond O5-H···O19 1.78 Å", "delta_e_kcal_per_mol": 3.43}
{"conformer": "4", "shape": "C1-N2-C3-N4 58°; N2-C3-N4-O5 55°; C3-N4-O5-H25 -121°; C3-C6-C7-C8 -153°; C11-C12-O13-H34 179°; N2 on C3 axial; N4 on C3 equatorial; C7 on C6 axial; O13 on C12 axial; Br14 on C12 equatorial; N16 on C15 equatorial; hydrogen bond N2-H···O13 2.15 Å; hydrogen bond N4-H···O9 2.25 Å", "delta_e_kcal_per_mol": 4.64}
{"conformer": "5", "shape": "C1-N2-C3-N4 175°; N2-C3-N4-O5 -170°; C3-N4-O5-H25 75°; C3-C6-C7-C8 -112°; C11-C12-O13-H34 -175°; hydrogen bond O5-H···O9 1.90 Å; hydrogen bond O13-H···O19 1.68 Å", "delta_e_kcal_per_mol": 5.39}

**CN[C@]1(NS(=O)(=O)c2cccc(S(C)(=O)=O)c2)C[C@H]1N(C)C**

{"conformer": "1", "shape": "C1-N2-C3-N4 -57°; N2-C3-N4-S5 -71°; C3-N4-S5-O6 49°; N4-S5-C8-C9 -81°; C11-C12-S13-C14 98°; hydrogen bond N4-H···N20 2.19 Å", "delta_e_kcal_per_mol": 0.00}
{"conformer": "2", "shape": "C1-N2-C3-N4 -55°; N2-C3-N4-S5 -72°; C3-N4-S5-O6 -152°; N4-S5-C8-C9 -112°; C11-C12-S13-C14 -91°; hydrogen bond N4-H···N20 2.19 Å", "delta_e_kcal_per_mol": 0.91}
{"conformer": "3", "shape": "C1-N2-C3-N4 -55°; N2-C3-N4-S5 -84°; C3-N4-S5-O6 -90°; N4-S5-C8-C9 -82°; C11-C12-S13-C14 -97°; hydrogen bond N4-H···N20 2.13 Å", "delta_e_kcal_per_mol": 1.62}
{"conformer": "4", "shape": "C1-N2-C3-N4 -55°; N2-C3-N4-S5 -73°; C3-N4-S5-O6 -135°; N4-S5-C8-C9 85°; C11-C12-S13-C14 -95°; hydrogen bond N4-H···N20 2.18 Å", "delta_e_kcal_per_mol": 1.90}
{"conformer": "5", "shape": "C1-N2-C3-N4 129°; N2-C3-N4-S5 -65°; C3-N4-S5-O6 -20°; N4-S5-C8-C9 88°; C11-C12-S13-C14 98°", "delta_e_kcal_per_mol": 3.95}